Calculated positions (Å), displacements from the relaxed shape (Å), forces (kJ/mol/Å, ±0.9) and work on the way back, half of force times distance (kJ/mol), distorted molecules. Atoms in the order of the SMILES, hydrogens last

# O=C(CS)O/N=C\F

12
positions, displacements, forces, work
O -1.162 -1.410 0.380 0.003 -0.010 -0.033 -244.0 -524.6 298.1 2.7
C -0.692 -0.537 -0.139 -0.010 -0.090 -0.025 253.8 823.9 -429.6 33.0
C -1.485 0.690 -0.901 -0.047 0.059 -0.061 313.3 -64.8 313.1 18.8
S -2.067 1.879 0.327 -0.030 0.009 -0.014 47.3 42.2 -49.6 0.2
O 0.675 -0.148 -0.199 0.020 -0.008 -0.066 -103.6 -168.7 131.2 4.7
N 1.395 -1.091 0.666 -0.012 -0.042 0.042 18.2 120.3 -171.4 6.2
C 2.616 -0.804 0.537 -0.017 -0.053 -0.036 223.6 83.0 79.5 5.5
F 3.194 0.294 -0.088 0.049 0.029 0.012 -130.9 -178.2 58.0 5.4
H -0.874 1.222 -1.589 -0.084 0.059 -0.057 60.3 21.3 -44.9 0.6
H -2.230 0.205 -1.351 0.038 0.023 0.023 -308.9 -143.9 -187.3 9.7
H -2.787 1.003 0.970 0.024 -0.022 -0.062 -57.9 -52.5 55.3 1.8
H 3.384 -1.380 1.092 0.033 -0.030 -0.017 -71.2 41.7 -52.2 1.4

Sum of the work: 90.0 kJ/mol. Energy above the relaxed shape: 91.9 kJ/mol

# CC(=O)CC[C@@H](Cl)OC(C)=O

22
positions, displacements, forces, work
C -3.451 -0.514 1.695 -0.062 -0.075 -0.029 130.3 1128.9 -66.2 45.4
C -2.266 -0.417 0.887 -0.016 0.061 0.147 15.8 50.7 -849.3 61.0
O -2.286 0.081 -0.342 0.040 0.039 0.011 -65.8 -81.6 465.8 0.3
C -1.064 -1.148 1.152 -0.061 0.066 -0.033 369.8 -206.1 292.2 22.9
C 0.256 -1.088 0.111 0.111 0.029 -0.087 -1061.6 136.7 46.9 59.0
C 0.681 0.234 0.106 -0.036 -0.040 0.037 182.5 532.0 -194.0 17.5
Cl 1.482 0.923 1.665 0.069 0.102 0.030 -54.1 -82.2 -40.2 6.7
O 1.721 0.192 -0.872 -0.020 -0.025 0.021 -99.1 359.1 67.0 2.8
C 1.983 1.579 -1.367 -0.086 0.178 0.121 846.2 -1160.2 -330.6 159.6
C 3.256 1.205 -2.295 0.061 0.004 0.157 -1398.1 517.3 -917.7 113.6
O 1.481 2.551 -1.328 -0.032 0.117 -0.081 -541.3 785.7 160.6 -48.1
H -4.272 0.106 1.152 -0.032 0.035 -0.132 117.3 -143.7 125.5 12.7
H -3.633 -1.349 2.051 0.035 0.103 0.037 -195.9 -763.2 285.6 37.4
H -3.037 0.150 2.669 0.036 0.069 0.040 -150.9 -137.6 -197.4 11.4
H -1.225 -2.247 1.378 0.057 0.013 0.048 -34.9 106.3 -40.5 1.3
H -0.799 -0.782 2.205 -0.087 0.063 0.034 44.6 -44.6 -108.9 5.2
H -0.277 -1.432 -0.812 -0.078 -0.028 -0.017 87.1 90.2 29.9 4.9
H 0.921 -1.722 0.324 -0.029 0.069 -0.165 494.4 -466.3 206.3 40.3
H -0.010 1.145 -0.165 0.006 0.121 0.039 76.9 -231.2 61.5 12.6
H 4.034 0.983 -1.996 -0.051 0.085 -0.092 1275.2 -346.5 612.8 75.4
H 2.988 0.337 -3.056 0.039 -0.069 0.095 -0.9 154.4 174.0 -2.9
H 3.418 2.129 -3.095 0.035 0.001 -0.113 -37.7 -198.0 216.8 13.0

Sum of the work: 652.1 kJ/mol. Energy above the relaxed shape: 638.3 kJ/mol

# CC(=O)NCC[C@@H](Br)[S@](C)=O

23
positions, displacements, forces, work
C 1.735 -2.961 -0.462 -0.059 -0.030 -0.004 210.3 -59.1 27.6 5.4
C 1.901 -1.527 -0.771 -0.021 -0.055 0.044 152.9 239.7 -377.4 16.5
O 2.377 -1.073 -1.845 -0.010 0.031 0.038 -29.6 -172.5 49.5 1.6
N 1.539 -0.585 0.074 0.053 0.013 -0.053 -270.7 -137.7 513.9 21.7
C 1.459 0.813 -0.174 0.007 -0.004 -0.018 -63.7 128.9 54.8 1.0
C 0.206 1.282 -0.997 -0.039 0.029 -0.003 116.2 -317.6 -94.8 6.7
C -1.037 1.522 -0.220 -0.006 -0.009 -0.007 -46.3 21.6 81.0 0.2
Br -2.382 2.224 -1.407 0.011 0.059 0.044 -32.7 6.7 -21.2 0.4
S -1.744 0.031 0.660 -0.031 -0.040 0.017 71.6 4.6 -98.1 2.0
C -3.085 0.832 1.478 0.006 -0.043 0.015 -46.2 318.1 -146.6 8.1
O -0.758 -0.307 1.725 0.001 -0.084 -0.025 -18.2 11.4 15.2 0.7
H 1.096 -3.416 -1.207 -0.010 -0.017 -0.048 -23.0 -11.4 13.2 0.1
H 1.403 -3.054 0.566 -0.034 0.034 0.009 -27.0 -48.0 -5.1 0.4
H 2.782 -3.443 -0.563 0.017 -0.038 0.016 -166.8 67.6 17.7 2.6
H 0.961 -0.928 0.943 0.020 -0.006 0.033 140.2 116.6 -210.3 2.4
H 1.504 1.364 0.804 0.020 0.007 0.015 -18.7 -64.1 -71.8 0.9
H 2.298 1.176 -0.735 -0.053 0.122 -0.013 53.3 -31.8 -29.5 3.2
H 0.540 2.174 -1.477 0.048 -0.009 0.030 -23.5 72.8 -47.4 1.6
H 0.068 0.446 -1.817 0.011 -0.061 -0.050 6.4 170.2 135.1 8.5
H -0.871 2.295 0.543 0.024 -0.011 0.000 -12.8 -26.3 -1.3 0.0
H -2.679 1.733 2.017 0.036 -0.011 0.017 -39.3 -86.8 -36.9 0.5
H -3.460 0.140 2.153 -0.004 0.007 -0.016 -73.3 -124.1 122.0 1.3
H -3.906 1.194 0.745 -0.039 0.050 -0.009 140.9 -78.9 110.3 5.2

Sum of the work: 91.1 kJ/mol. Energy above the relaxed shape: 94.6 kJ/mol

# O=C1[C@@H](c2ccc([N+](=O)[O-])cc2)CC[C@@H]1[C@H]1CO1

31
positions, displacements, forces, work
O -1.207 -0.733 1.352 0.031 0.030 -0.016 -198.8 -782.0 297.1 17.2
C -0.969 0.292 0.969 -0.024 -0.036 0.020 330.5 659.0 -311.4 18.9
C 0.272 0.631 0.066 0.022 -0.027 0.015 -84.1 156.5 -75.4 3.6
C 0.734 -0.492 -0.736 -0.030 0.011 0.013 113.3 -162.0 -251.7 4.2
C 0.769 -0.434 -2.191 -0.007 0.054 -0.048 59.9 -256.4 197.0 11.9
C 1.263 -1.623 -2.868 0.014 -0.047 -0.002 -155.3 326.2 -6.2 8.7
C 1.658 -2.716 -2.149 -0.050 -0.035 0.022 95.0 40.2 56.3 2.5
N 2.232 -3.801 -2.868 0.025 0.035 0.057 -89.6 46.4 -548.2 15.9
O 2.241 -3.734 -4.192 0.024 0.022 -0.047 9.5 2.8 371.8 8.6
O 2.592 -4.759 -2.276 0.010 0.051 0.013 95.0 -179.3 117.6 3.3
C 1.772 -2.790 -0.745 0.057 -0.059 0.039 -514.0 1102.9 -549.8 57.9
C 1.270 -1.651 -0.081 0.027 -0.017 -0.001 -5.5 -40.5 -47.8 -0.3
C -0.192 1.926 -0.722 0.040 0.021 -0.035 -70.7 -126.8 272.9 7.5
C -1.049 2.617 0.414 -0.064 -0.066 0.020 285.0 195.8 -25.0 15.8
C -1.729 1.530 1.206 0.011 -0.081 0.014 -227.6 203.8 -28.5 9.7
C -1.854 1.948 2.679 0.012 -0.020 0.031 -42.0 45.8 -41.2 1.3
C -1.783 0.976 3.770 0.002 -0.032 0.026 42.5 249.7 30.7 3.6
O -0.645 1.885 3.421 0.014 0.048 0.017 -54.6 -90.3 8.5 2.5
H 1.101 0.926 0.683 0.073 -0.045 -0.078 21.9 24.5 81.1 2.9
H 0.396 0.426 -2.739 -0.027 0.046 -0.059 19.7 -24.3 6.7 1.0
H 1.244 -1.530 -3.959 -0.024 0.047 -0.015 31.0 -72.7 54.8 2.5
H 2.077 -3.554 -0.395 -0.007 0.057 -0.112 381.1 -914.1 488.9 54.8
H 1.254 -1.690 0.994 0.017 -0.033 -0.005 1.1 22.7 24.8 0.4
H -0.936 1.603 -1.400 -0.014 -0.017 0.085 -52.1 -31.3 -127.2 4.8
H 0.595 2.479 -1.215 0.013 0.005 -0.083 1.6 22.6 19.8 0.8
H -0.349 3.191 1.099 -0.080 0.015 0.046 -53.2 -70.3 -63.8 -0.1
H -1.650 3.410 -0.033 -0.004 -0.034 -0.016 -49.2 -34.6 19.5 -0.5
H -2.740 1.453 0.701 -0.002 0.008 -0.075 67.2 -45.4 95.0 3.8
H -2.382 2.923 2.867 0.013 0.025 0.035 25.0 -113.0 -39.5 1.9
H -1.591 -0.032 3.585 0.070 0.009 0.064 16.7 -127.4 -27.7 0.9
H -2.242 1.278 4.702 0.012 0.020 0.015 0.5 -28.6 1.0 0.3

Sum of the work: 266.3 kJ/mol. Energy above the relaxed shape: 251.3 kJ/mol

# O[C@@H](S)c1ccc(Cl)cc1

17
positions, displacements, forces, work
O 1.419 -2.214 0.622 -0.025 -0.032 -0.025 40.4 361.8 119.6 7.8
C 0.696 -1.717 -0.442 -0.001 -0.005 0.004 16.4 95.4 -20.1 0.3
S -0.667 -2.760 -0.827 0.048 0.043 0.009 -126.7 -87.4 -47.8 5.1
C 0.274 -0.268 -0.192 0.015 0.031 -0.019 36.9 -126.6 86.3 2.5
C 0.266 0.261 1.093 -0.004 0.043 -0.026 102.5 -191.6 197.8 6.9
C -0.120 1.527 1.392 0.038 0.006 0.034 -117.4 134.1 -165.8 4.6
C -0.603 2.317 0.309 -0.012 0.017 0.013 65.1 -122.1 -93.8 2.0
Cl -1.090 3.901 0.543 0.027 -0.023 -0.043 -48.1 152.0 57.7 3.6
C -0.629 1.855 -1.014 -0.024 0.054 -0.013 160.8 -377.3 265.0 13.8
C -0.178 0.479 -1.216 0.001 -0.022 0.010 -92.6 353.4 20.7 3.8
H 1.502 -3.111 0.566 -0.008 0.025 0.004 18.1 -338.2 -39.1 4.4
H 1.282 -1.749 -1.362 -0.006 -0.010 0.004 10.5 8.1 -12.7 0.1
H -1.441 -2.502 0.241 -0.001 -0.042 0.005 19.0 9.6 -4.8 0.2
H 0.600 -0.402 1.936 -0.025 -0.010 0.002 -26.8 69.1 -97.5 0.1
H -0.169 1.950 2.372 -0.021 0.020 0.015 18.3 -5.4 40.7 -0.1
H -0.927 2.407 -1.824 0.015 -0.018 -0.008 -72.4 135.8 -149.3 1.2
H -0.184 0.123 -2.191 0.012 0.021 0.041 -3.9 -70.7 -156.9 4.0

Sum of the work: 60.5 kJ/mol. Energy above the relaxed shape: 59.5 kJ/mol